## Bond lengths and angles of O=[N+]([O-])C#CCc1cc(S[C@H]2CCCC[C@H]3COCC[C@@H]32)ccn1, calculated (gas phase, atoms numbered as in the SMILES, hydrogens last)

bond: length (Å)
O1=N2: 1.221
N2-O3: 1.227
N2-C4: 1.396
C4#C5: 1.202
C5-C6: 1.456
C6-C7: 1.516
C7:C8: 1.389
C8:C9: 1.394
C9-S10: 1.749
S10-C11: 1.824
C11-C12: 1.527
C12-C13: 1.525
C13-C14: 1.521
C14-C15: 1.520
C15-C16: 1.533
C16-C17: 1.533
C17-O18: 1.408
O18-C19: 1.414
C19-C20: 1.512
C20-C21: 1.533
C9:C22: 1.397
C22:C23: 1.385
C23:N24: 1.337
N24:C7: 1.333
C21-C11: 1.549
C21-C16: 1.537
C6-H25: 1.091
C6-H26: 1.090
C8-H27: 1.078
C11-H28: 1.091
C12-H29: 1.091
C12-H30: 1.094
C13-H31: 1.091
C13-H32: 1.094
C14-H33: 1.092
C14-H34: 1.094
C15-H35: 1.095
C15-H36: 1.094
C16-H37: 1.095
C17-H38: 1.089
C17-H39: 1.101
C19-H40: 1.088
C19-H41: 1.099
C20-H42: 1.093
C20-H43: 1.092
C21-H44: 1.099
C22-H45: 1.081
C23-H46: 1.082

angle: value (degrees)
O1-N2-O3: 126.1
O1-N2-C4: 117.7
O3-N2-C4: 116.3
N2-C4-C5: 176.1
C4-C5-C6: 176.1
C5-C6-C7: 113.5
C6-C7-C8: 121.7
C6-C7-N24: 114.3
C8-C7-N24: 124.0
C7-C8-C9: 119.0
C8-C9-S10: 124.9
C8-C9-C22: 117.4
S10-C9-C22: 117.6
C9-S10-C11: 104.7